Reaction energies (calculated, isolated molecules, 298.15 K, ±2 kJ/mol)

reaction: ΔH (kJ/mol), Gibbs energy of reaction (kJ/mol)
- CS(=O)(=O)C1CN1 + chlorine (ClCl) = O=S(=O)(CCl)C1CN1 + hydrogen chloride (Cl): -92, -90
- CS(=O)(=O)C1CN1 + chlorine (ClCl) = CS(=O)(=O)C1(Cl)CN1 + hydrogen chloride (Cl): -112, -109
- NCOC(=O)NCBr + water (O) = NCBr + NCOC(=O)O: 18, 13
- NCOC(=O)NCBr + water (O) = NCO + O=C(O)NCBr: 17, 11
- NCOC(=O)NCBr + chlorine (ClCl) = NC(Cl)OC(=O)NCBr + hydrogen chloride (Cl): -119, -115
- NCOC(=O)NCBr + chlorine (ClCl) = NCOC(=O)NC(Cl)Br + hydrogen chloride (Cl): -104, -101